## Bond lengths and angles (calculated, gas phase, atoms numbered as in the SMILES, hydrogens last)

### CC(=O)Nc1ccc(O)o1

bond: length (Å)
- C1-C2: 1.507
- C2=O3: 1.215
- C2-N4: 1.368
- N4-C5: 1.387
- C5:C6: 1.350
- C6:C7: 1.446
- C7:C8: 1.350
- C8-O9: 1.344
- C8:O10: 1.354
- O10:C5: 1.368

angle: value (degrees)
- C1-C2-O3: 122.8
- C1-C2-N4: 115.1
- O3-C2-N4: 122.1
- C2-N4-C5: 123.6
- N4-C5-C6: 135.6
- N4-C5-O10: 112.9
- C6-C5-O10: 111.5
- C5-C6-C7: 105.4
- C6-C7-C8: 105.7
- C7-C8-O9: 135.8
- C7-C8-O10: 111.8
- O9-C8-O10: 112.4
- C8-O10-C5: 105.7

### CC(=O)Oc1ccc(CO)o1

bond: length (Å)
- C1-C2: 1.496
- C2=O3: 1.196
- C2-O4: 1.367
- O4-C5: 1.356
- C5:C6: 1.354
- C6:C7: 1.438
- C7:C8: 1.352
- C8-C9: 1.481
- C9-O10: 1.421
- C8:O11: 1.376
- O11:C5: 1.347

angle: value (degrees)
- C1-C2-O3: 126.8
- C1-C2-O4: 109.5
- O3-C2-O4: 123.8
- C2-O4-C5: 119.6
- O4-C5-C6: 137.0
- O4-C5-O11: 110.7
- C6-C5-O11: 112.3
- C5-C6-C7: 104.5
- C6-C7-C8: 107.3
- C7-C8-C9: 134.8
- C7-C8-O11: 109.6
- C9-C8-O11: 115.6
- C8-C9-O10: 113.1
- C8-O11-C5: 106.2

### CC(=O)Oc1ccc(F)o1

bond: length (Å)
- C1-C2: 1.496
- C2=O3: 1.196
- C2-O4: 1.367
- O4-C5: 1.355
- C5:C6: 1.351
- C6:C7: 1.446
- C7:C8: 1.343
- C8-F9: 1.311
- C8:O10: 1.348
- O10:C5: 1.360

angle: value (degrees)
- C1-C2-O3: 126.9
- C1-C2-O4: 109.6
- O3-C2-O4: 123.6
- C2-O4-C5: 119.2
- O4-C5-C6: 137.7
- O4-C5-O10: 110.3
- C6-C5-O10: 111.9
- C5-C6-C7: 105.3
- C6-C7-C8: 104.9
- C7-C8-F9: 132.8
- C7-C8-O10: 113.1
- F9-C8-O10: 114.2
- C8-O10-C5: 104.9

### CC(=O)Oc1ccc(O)o1

bond: length (Å)
- C1-C2: 1.494
- C2=O3: 1.193
- C2-O4: 1.381
- O4-C5: 1.356
- C5:C6: 1.345
- C6:C7: 1.443
- C7:C8: 1.350
- C8-O9: 1.340
- C8:O10: 1.358
- O10:C5: 1.364

angle: value (degrees)
- C1-C2-O3: 127.4
- C1-C2-O4: 109.7
- O3-C2-O4: 122.9
- C2-O4-C5: 115.5
- O4-C5-C6: 132.8
- O4-C5-O10: 115.6
- C6-C5-O10: 111.6
- C5-C6-C7: 105.7
- C6-C7-C8: 105.4
- C7-C8-O9: 131.7
- C7-C8-O10: 111.8
- O9-C8-O10: 116.4
- C8-O10-C5: 105.4

### CC(=O)c1ccc(-c2ccccc2)o1

bond: length (Å)
- C1-C2: 1.505
- C2=O3: 1.216
- C2-C4: 1.466
- C4:C5: 1.363
- C5:C6: 1.419
- C6:C7: 1.369
- C7-C8: 1.456
- C8:C9: 1.397
- C9:C10: 1.389
- C10:C11: 1.390
- C11:C12: 1.392
- C12:C13: 1.387
- C7:O14: 1.357
- O14:C4: 1.367
- C13:C8: 1.398

angle: value (degrees)
- C1-C2-O3: 122.9
- C1-C2-C4: 117.2
- O3-C2-C4: 119.9
- C2-C4-C5: 131.8
- C2-C4-O14: 118.2
- C5-C4-O14: 110.0
- C4-C5-C6: 106.3
- C5-C6-C7: 106.6
- C6-C7-C8: 133.1
- C6-C7-O14: 109.8
- C8-C7-O14: 117.1
- C7-C8-C9: 120.7
- C7-C8-C13: 120.1
- C9-C8-C13: 119.2